Conformers (computed, gas phase, atoms numbered as in the SMILES, hydrogens last, from a machine-learned potential, ±0.1 kcal/mol)

COC(=O)C/C(=N/CB(O)O)OC

conformer: shape | ΔE (kcal/mol)
1: C1-O2-C3-O4 -2°; O2-C3-C5-C6 173°; C3-C5-C6-N7 95°; C6-N7-C8-B9 78°; N7-C8-B9-O10 -8°; hydrogen bond O10-H···O4 2.05 Å | 0.00
2: C1-O2-C3-O4 0°; O2-C3-C5-C6 -41°; C3-C5-C6-N7 106°; C6-N7-C8-B9 87°; N7-C8-B9-O10 -6° | 0.94
3: C1-O2-C3-O4 0°; O2-C3-C5-C6 -27°; C3-C5-C6-N7 104°; C6-N7-C8-B9 82°; N7-C8-B9-O10 -5° | 2.84
4: C1-O2-C3-O4 0°; O2-C3-C5-C6 -170°; C3-C5-C6-N7 102°; C6-N7-C8-B9 179°; N7-C8-B9-O10 -1°; hydrogen bond O10-H···N7 2.13 Å | 3.79

COC(=O)C/C(=N\CB(O)O)OC

1: C1-O2-C3-O4 0°; O2-C3-C5-C6 172°; C3-C5-C6-N7 85°; C6-N7-C8-B9 -176°; N7-C8-B9-O10 0°; hydrogen bond O10-H···N7 2.12 Å | 0.00
2: C1-O2-C3-O4 4°; O2-C3-C5-C6 87°; C3-C5-C6-N7 -180°; C6-N7-C8-B9 -177°; N7-C8-B9-O10 0°; hydrogen bond O10-H···N7 2.13 Å | 1.08
3: C1-O2-C3-O4 -3°; O2-C3-C5-C6 -63°; C3-C5-C6-N7 86°; C6-N7-C8-B9 -103°; N7-C8-B9-O10 166°; hydrogen bond O11-H···N7 2.28 Å | 2.01
4: C1-O2-C3-O4 0°; O2-C3-C5-C6 43°; C3-C5-C6-N7 61°; C6-N7-C8-B9 157°; N7-C8-B9-O10 -176°; hydrogen bond O11-H···N7 2.13 Å | 2.70
5: C1-O2-C3-O4 -1°; O2-C3-C5-C6 -177°; C3-C5-C6-N7 -76°; C6-N7-C8-B9 125°; N7-C8-B9-O10 -173°; hydrogen bond O11-H···N7 2.21 Å | 2.96